# Vibrations (computed, isolated molecules, harmonic)

## NN[C@@]1(O)CC[C@@H]2CC[C@](Cl)(CO)SC[C@H]2S1, C10H19ClN2O2S2

Frequencies (harmonic, cm-1): 32, 56, 68, 112, 136, 148, 165, 171, 201, 224, 234, 245, 270, 281, 315, 327, 333, 335, 352, 373, 395, 412, 416, 426, 435, 461, 515, 530, 564, 600, 620, 667, 740, 758, 795, 810, 819, 840, 866, 884, 931, 941, 965, 976, 1016, 1038, 1056, 1063, 1088, 1095, 1103, 1117, 1143, 1150, 1154, 1164, 1190, 1210, 1250, 1257, 1272, 1283, 1297, 1306, 1316, 1326, 1341, 1360, 1367, 1379, 1390, 1396, 1406, 1422, 1437, 1461, 1477, 1483, 1490, 1493, 1500, 1509, 1670, 2996, 3031, 3035, 3041, 3043, 3048, 3051, 3054, 3081, 3090, 3098, 3106, 3112, 3119, 3475, 3490, 3601, 3696, 3800
Zero-point energy: 791 kJ/mol
Entropy at 298.15 K (vibrations below 60 cm^-1 counted as 60): 558.4 J/(mol K)
Rotational constants (GHz): 0.814, 0.174, 0.164

## NN[C@@]1(OC(=O)n2cncn2)CC[C@@H](CO)C1, C9H15N5O3

Frequencies (harmonic, cm-1): 25, 49, 52, 68, 108, 114, 148, 166, 174, 210, 246, 255, 269, 296, 316, 352, 373, 406, 430, 500, 534, 552, 632, 637, 682, 711, 762, 767, 794, 828, 858, 864, 889, 898, 919, 929, 954, 961, 974, 1002, 1016, 1027, 1071, 1081, 1110, 1128, 1141, 1173, 1195, 1206, 1212, 1235, 1257, 1268, 1287, 1297, 1308, 1311, 1319, 1327, 1346, 1355, 1374, 1400, 1424, 1447, 1464, 1473, 1485, 1506, 1526, 1534, 1560, 1688, 1795, 3008, 3046, 3056, 3071, 3075, 3084, 3125, 3129, 3137, 3274, 3287, 3460, 3555, 3574, 3861
Zero-point energy: 693 kJ/mol
Entropy at 298.15 K (vibrations below 60 cm^-1 counted as 60): 532.7 J/(mol K)
Rotational constants (GHz): 1.147, 0.233, 0.227

## NN[C@@]1(OC(=O)n2cncn2)CC[C@H](CO)C1, C9H15N5O3

Frequencies (harmonic, cm-1): 28, 43, 51, 87, 105, 117, 124, 150, 170, 208, 231, 248, 262, 274, 316, 342, 375, 392, 447, 475, 525, 534, 631, 638, 682, 691, 729, 790, 797, 812, 849, 871, 891, 898, 910, 918, 961, 976, 989, 1004, 1009, 1045, 1060, 1082, 1107, 1123, 1143, 1186, 1197, 1207, 1221, 1238, 1264, 1270, 1279, 1303, 1310, 1314, 1319, 1331, 1334, 1342, 1379, 1410, 1424, 1445, 1460, 1484, 1497, 1511, 1535, 1538, 1559, 1685, 1785, 3003, 3049, 3064, 3067, 3071, 3085, 3122, 3130, 3138, 3273, 3286, 3468, 3526, 3586, 3862
Zero-point energy: 692 kJ/mol
Entropy at 298.15 K (vibrations below 60 cm^-1 counted as 60): 535.2 J/(mol K)
Rotational constants (GHz): 0.610, 0.378, 0.275

## NN[C@@]1(OC(F)(F)F)CNCC[C@@H]1[N+](=O)[O-], C6H11F3N4O3

Frequencies (harmonic, cm-1): 36, 42, 63, 116, 131, 170, 179, 195, 208, 266, 280, 313, 344, 364, 368, 397, 449, 478, 504, 528, 540, 567, 609, 638, 654, 711, 717, 757, 775, 816, 825, 901, 934, 935, 951, 994, 1001, 1036, 1068, 1130, 1138, 1176, 1190, 1194, 1237, 1243, 1265, 1294, 1306, 1319, 1334, 1340, 1361, 1376, 1391, 1397, 1413, 1486, 1490, 1502, 1507, 1525, 1617, 1693, 3030, 3056, 3072, 3104, 3106, 3132, 3175, 3504, 3530, 3562, 3598
Zero-point energy: 542 kJ/mol
Entropy at 298.15 K (vibrations below 60 cm^-1 counted as 60): 500.7 J/(mol K)
Rotational constants (GHz): 0.655, 0.498, 0.432